Calculated reaction energies (isolated molecules, 298.15 K, from a machine-learned potential, ±0.04 eV)

reaction	type	ΔH (eV)
CC(C)(C)CS(=O)(=O)NCC1CC1 + chlorine (ClCl) = CC(C)(C)CS(=O)(=O)NCC1(Cl)CC1 + hydrogen chloride (Cl)	chlorination of a saturated carbon	-1.297
CC(C)(C)CS(=O)(=O)NCC1CC1 + chlorine (ClCl) = CC(C)(C)CS(=O)(=O)NC(Cl)C1CC1 + hydrogen chloride (Cl)	chlorination of a saturated carbon	-1.371
NNc1cccc2cc(SC3CCC4SCCC4C3)nnc12 + chlorine (ClCl) = NNc1c(Cl)ccc2cc(SC3CCC4SCCC4C3)nnc12 + hydrogen chloride (Cl)	chlorination of the aromatic ring	-1.022
NNc1cccc2cc(SC3CCC4SCCC4C3)nnc12 + hydrogen peroxide (OO) = NNc1cccc2cc(S(=O)C3CCC4SCCC4C3)nnc12 + water (O)	oxidation of the sulfur atom with hydrogen peroxide	-2.156